**Bonds broken and formed, calculated (isolated molecules, 298.15 K, bond dissociation enthalpies in kcal/mol, ±0.6 kcal/mol)**

CN(C)CNS(=O)(=O)CBr + hydrogen fluoride (F) → CN(C)CF + NS(=O)(=O)CBr: ΔH 3.3 kcal/mol
  broken: C-N in CN(C)CNS(=O)(=O)CBr 85.6, F-H in hydrogen fluoride (F) 136.3
  formed: C-F in CN(C)CF 111.1, N-H in NS(=O)(=O)CBr 107.5

CN(C)CNS(=O)(=O)CCN + hydrogen bromide (Br) → CN(C)CBr + NCCS(N)(=O)=O: ΔH -5.1 kcal/mol
  broken: C-N in CN(C)CNS(=O)(=O)CCN 83.1, Br-H in hydrogen bromide (Br) 87.2
  formed: C-Br in CN(C)CBr 69.2, N-H in NCCS(N)(=O)=O 106.2

CN(C)CS(=O)(=O)NCC(C)(C)C + hydrogen ([H][H]) → dimethylamine (CNC) + CC(C)(C)CNS(C)(=O)=O: ΔH -11.6 kcal/mol
  broken: N-C in CN(C)CS(=O)(=O)NCC(C)(C)C 81.3, H-H in hydrogen ([H][H]) 104.1
  formed: N-H in dimethylamine (CNC) 93.8, C-H in CC(C)(C)CNS(C)(=O)=O 103.2

CN(C)CS(=O)(=O)NCC1CC1 + chloromethane (CCl) → CS(=O)(=O)NCC1CC1 + CN(C)CCl: ΔH -7.3 kcal/mol
  broken: S-C in CN(C)CS(=O)(=O)NCC1CC1 65.5, C-Cl in chloromethane (CCl) 83.6
  formed: S-C in CS(=O)(=O)NCC1CC1 74.5, C-Cl in CN(C)CCl 81.9